Conformers (computed, isolated molecules, atoms numbered as in the SMILES, hydrogens last, ±0.4 kJ/mol)

C=C[C@H](O[C@@H]1CO[C@H]1Br)C(C)(C)c1ccnc(C(=O)O)n1:

| conformer | shape | relative energy (kJ/mol) |
| --- | --- | --- |
| 1 | C1-C2-C3-O4 -130°; C2-C3-O4-C5 103°; C3-O4-C5-C6 -98°; C2-C3-C10-C11 54°; C3-C10-C13-C14 -133°; hydrogen bond O20-H···N16 1.98 Å | 0.0 |
| 2 | C1-C2-C3-O4 -120°; C2-C3-O4-C5 77°; C3-O4-C5-C6 179°; C2-C3-C10-C11 59°; C3-C10-C13-C14 60°; hydrogen bond O20-H···N16 1.97 Å | 7.0 |
| 3 | C1-C2-C3-O4 -117°; C2-C3-O4-C5 76°; C3-O4-C5-C6 176°; C2-C3-C10-C11 -175°; C3-C10-C13-C14 -65°; hydrogen bond O20-H···N16 1.98 Å | 8.7 |
| 4 | C1-C2-C3-O4 8°; C2-C3-O4-C5 92°; C3-O4-C5-C6 -168°; C2-C3-C10-C11 -57°; C3-C10-C13-C14 -119° | 11.3 |

CC(=O)O[C@H](C[N+](=O)[O-])C(=O)NCC(C)(C)C:

| conformer | shape | relative energy (kJ/mol) |
| --- | --- | --- |
| 1 | C1-C2-O4-C5 172°; C2-O4-C5-C6 -151°; O4-C5-C6-N7 62°; C5-C6-N7-O8 35°; O4-C5-C10-O11 103°; hydrogen bond N12-H···O3 2.06 Å | 0.0 |
| 2 | C1-C2-O4-C5 171°; C2-O4-C5-C6 -150°; O4-C5-C6-N7 63°; C5-C6-N7-O8 33°; O4-C5-C10-O11 113°; hydrogen bond N12-H···O3 2.04 Å | 1.7 |
| 3 | C1-C2-O4-C5 179°; C2-O4-C5-C6 -81°; O4-C5-C6-N7 -48°; C5-C6-N7-O8 129°; O4-C5-C10-O11 176° | 3.9 |
| 4 | C1-C2-O4-C5 170°; C2-O4-C5-C6 -137°; O4-C5-C6-N7 62°; C5-C6-N7-O8 27°; O4-C5-C10-O11 176° | 7.5 |
| 5 | C1-C2-O4-C5 -179°; C2-O4-C5-C6 -173°; O4-C5-C6-N7 64°; C5-C6-N7-O8 -140°; O4-C5-C10-O11 51° | 8.7 |

CC(C)[C@H](CCO)N(CC(=O)Nc1nnn[nH]1)[C@H]1CCO1:

| conformer | shape | relative energy (kJ/mol) |
| --- | --- | --- |
| 1 | C1-C2-C4-C5 -164°; C2-C4-C5-C6 172°; C4-C5-C6-O7 -55°; C5-C6-O7-H34 -171°; C2-C4-N8-C9 90°; hydrogen bond N12-H···N8 2.15 Å; hydrogen bond N17-H···O11 2.15 Å | 0.0 |
| 2 | C1-C2-C4-C5 -164°; C2-C4-C5-C6 73°; C4-C5-C6-O7 -179°; C5-C6-O7-H34 -62°; C2-C4-N8-C9 91°; hydrogen bond N12-H···N8 2.15 Å; hydrogen bond N17-H···O11 2.15 Å | 6.4 |
| 3 | C1-C2-C4-C5 178°; C2-C4-C5-C6 101°; C4-C5-C6-O7 71°; C5-C6-O7-H34 -173°; C2-C4-N8-C9 -160°; hydrogen bond N12-H···O7 1.83 Å; hydrogen bond N17-H···O11 2.14 Å | 8.4 |
| 4 | C1-C2-C4-C5 -63°; C2-C4-C5-C6 -74°; C4-C5-C6-O7 -134°; C5-C6-O7-H34 -64°; C2-C4-N8-C9 167°; hydrogen bond N17-H···O11 2.12 Å | 36.7 |

O=C1OC[C@H]1CCO:

| conformer | shape | relative energy (kJ/mol) |
| --- | --- | --- |
| 1 | C4-C5-C6-C7 166°; C5-C6-C7-O8 -75°; C6-C7-O8-H16 62°; hydrogen bond O8-H···O1 2.01 Å | 0.0 |
| 2 | C4-C5-C6-C7 -81°; C5-C6-C7-O8 58°; C6-C7-O8-H16 179° | 3.3 |
| 3 | C4-C5-C6-C7 171°; C5-C6-C7-O8 64°; C6-C7-O8-H16 -169° | 4.6 |
| 4 | C4-C5-C6-C7 56°; C5-C6-C7-O8 -71°; C6-C7-O8-H16 179° | 7.5 |
| 5 | C4-C5-C6-C7 -77°; C5-C6-C7-O8 -59°; C6-C7-O8-H16 -71° | 7.6 |